Enthalpies of isomers, computed (isolated molecules, 298.15 K)

**C14H21FN4O4S (±4 kJ/mol)**

isomer: relative enthalpy (kJ/mol)
- CO[C@@H]1C[C@@H]2C[C@@H](S(N)(=O)=O)CC[C@@]21NC(=O)Nc1cc[nH]c1F: 0
- COc1nnc(N(CNC(C)=O)C[C@@H]2C[C@H]3COC[C@@H]3[C@H](F)S2)o1: 35
- N[C@@H]1CCO[C@@]2(NO)CCN[C@@](F)(S(=O)(=O)Nc3ccccc3)[C@H]12: 100

**C12H22N2O3S3 (±1.3 kJ/mol)**

- C=C[C@@H]1[C@H](CO)SCN[C@@H]1S(=O)(=O)NC1CCSCC1: 0
- C=C[C@H]1[C@H](CO)SCN[C@@H]1S(=O)(=O)NC1CCSCC1: 1
- C=C[C@@H]1[C@H](CO)SCN[C@H]1S(=O)(=O)NC1CCSCC1: 3
- C=C[C@@H]1[C@@H](CO)SCN[C@@H]1S(=O)(=O)NC1CCSCC1: 17

**C8H19NOSi (±0.9 kJ/mol)**

- CO/C(C[SiH3])=N/CC(C)(C)C: 0
- CO/C(C[SiH3])=N\CC(C)(C)C: 14

**C12H12F3NO2 (±3 kJ/mol)**

- NC[C@@H]1COC(=O)[C@H]1c1ccc(C(F)(F)F)cc1: 0
- C=C[C@@H](N)OC(=O)Cc1ccc(C(F)(F)F)cc1: 38
- C=C[C@@H](OC(=O)CC(F)(F)F)c1ccc(N)cc1: 42
- C=C[C@@H](OC(=O)Cc1ccc(N)cc1)C(F)(F)F: 43
- C=C[C@@H](OC/C=C/c1ccncc1)OC(F)(F)F: 188
- O=[N+]([O-])c1ccc([C@@H]2CC[C@H](C(F)(F)F)C2)cc1: 243

**C11H10F4O (±1.1 kJ/mol)**

- O/C(=C\CF)Cc1ccc(C(F)(F)F)cc1: 0
- O/C(=C/CF)Cc1ccc(C(F)(F)F)cc1: 7

**C8H19NSi (±0.8 kJ/mol)**

- C/C(=C\[Si](C)(C)C)N(C)C: 0
- C/C(=C/[Si](C)(C)C)N(C)C: 14

**C12H12O5 (±1.1 kJ/mol)**

- O=C(O)CCC(=O)/C=C(\O)Oc1ccccc1: 0
- O=C(O)CCC(=O)/C=C(/O)Oc1ccccc1: 57

**C14H22N4O3S (±1.3 kJ/mol)**

- CC(C)(c1sccc1/C=C/C=N/O)[C@@](C)(CNN)C[N+](=O)[O-]: 0
- CC(C)(c1sccc1/C=C\C=N\O)[C@@](C)(CNN)C[N+](=O)[O-]: 2
- CC(C)(c1sccc1/C=C/C=N\O)[C@@](C)(CNN)C[N+](=O)[O-]: 8
- CC(C)(c1sccc1/C=C\C=N/O)[C@@](C)(CNN)C[N+](=O)[O-]: 9